Calculated positions (Å), relaxed molecules. Atoms in the order of the SMILES, hydrogens last

26
C9H13NO3
C 1.88 -4.05 1.14
O 0.87 -3.44 0.33
C 1.00 -2.11 0.19
O 1.90 -1.48 0.70
C -0.09 -1.59 -0.65
C -0.22 -0.31 -1.03
C 0.67 0.81 -0.70
C 0.85 1.89 -1.75
C 0.06 2.20 -0.53
N -1.34 2.40 -0.69
C -2.29 2.18 0.28
C -1.80 1.52 1.54
O -3.45 2.49 0.10
H 1.85 -3.65 2.15
H 1.65 -5.11 1.14
H 2.86 -3.87 0.72
H -0.82 -2.32 -0.98
H -1.08 -0.06 -1.64
H 1.51 0.59 -0.08
H 1.84 2.32 -1.86
H 0.29 1.77 -2.67
H 0.55 2.81 0.22
H -1.66 2.94 -1.47
H -1.29 0.58 1.32
H -1.09 2.16 2.05
H -2.66 1.34 2.18

SMILES: COC(=O)/C=C\[C@H]1C[C@H]1NC(C)=O

15
C6H6BrClO
C -1.23 0.61 -2.43
C -0.30 0.38 -1.49
C -0.67 -0.03 -0.16
C 0.20 -0.30 0.84
C 1.68 -0.24 0.68
Cl 2.29 1.43 0.96
C -0.24 -0.65 2.21
O 0.48 -0.88 3.12
Br -2.18 -0.75 2.51
H -2.28 0.49 -2.21
H -0.95 0.92 -3.43
H 0.75 0.51 -1.73
H -1.73 -0.11 0.05
H 1.99 -0.52 -0.32
H 2.18 -0.86 1.41

SMILES: C=C/C=C(\CCl)C(=O)Br

25
C8H12O5
C -0.95 -3.08 1.55
C 0.00 -2.33 0.68
O 1.00 -1.76 1.05
O -0.41 -2.34 -0.61
C 0.41 -1.63 -1.51
O 0.29 -0.24 -1.31
C -0.83 0.33 -1.84
O -1.61 -0.28 -2.52
C -0.98 1.76 -1.52
C -0.20 2.55 -0.77
C 1.06 2.26 -0.03
C 0.82 2.07 1.47
O 0.03 0.94 1.76
H -0.60 -3.04 2.58
H -1.94 -2.64 1.47
H -1.02 -4.11 1.21
H 0.06 -1.91 -2.50
H 1.45 -1.86 -1.34
H -1.88 2.17 -1.95
H -0.56 3.57 -0.64
H 1.56 1.37 -0.43
H 1.74 3.11 -0.16
H 0.28 2.93 1.87
H 1.78 2.02 1.98
H 0.53 0.15 1.52

SMILES: CC(=O)OCOC(=O)/C=C\CCO

17
C5H8O4
C -2.43 1.56 1.03
O -1.28 0.79 1.38
C -0.37 0.67 0.40
O -0.50 1.18 -0.69
C 0.82 -0.13 0.84
C 1.69 -0.52 -0.33
C 0.99 -1.50 -1.23
O -0.03 -2.08 -0.98
O 1.67 -1.69 -2.38
H -2.14 2.57 0.76
H -3.06 1.56 1.91
H -2.95 1.11 0.18
H 1.38 0.47 1.55
H 0.46 -1.01 1.38
H 1.96 0.35 -0.93
H 2.62 -0.98 0.00
H 1.17 -2.34 -2.89

SMILES: COC(=O)CCC(=O)O

22
C10H8ClFO2
O 2.96 1.92 2.67
C 2.14 1.71 1.83
O 1.73 2.63 0.93
C 0.74 2.07 0.06
C 0.98 0.57 0.11
C -0.13 -0.31 -0.40
C -0.05 -1.69 -0.21
C -1.04 -2.54 -0.68
C -2.12 -1.98 -1.36
F -3.08 -2.80 -1.82
C -2.23 -0.62 -1.56
C -1.23 0.21 -1.08
C 1.39 0.40 1.57
Cl -0.02 0.37 2.66
H -0.25 2.34 0.44
H 0.89 2.51 -0.93
H 1.89 0.37 -0.47
H 0.79 -2.12 0.32
H -0.99 -3.61 -0.54
H -3.08 -0.23 -2.09
H -1.32 1.27 -1.24
H 2.00 -0.46 1.79

SMILES: O=C1OC[C@H](c2ccc(F)cc2)[C@@H]1Cl

33
C12H15F3N2O
C -2.21 -2.34 1.97
C -1.45 -1.25 2.72
C -0.21 -1.83 3.39
C -2.35 -0.61 3.77
N -1.06 -0.16 1.81
C -0.28 -0.35 0.70
O 0.28 -1.39 0.42
N -0.17 0.80 -0.07
C 0.57 0.98 -1.24
C 1.21 -0.06 -1.92
C 1.91 0.22 -3.09
C 1.99 1.52 -3.59
C 2.70 1.79 -4.87
F 3.21 3.03 -4.91
F 3.71 0.94 -5.08
F 1.88 1.69 -5.93
C 1.35 2.55 -2.91
C 0.65 2.28 -1.75
H -1.59 -2.78 1.19
H -2.51 -3.13 2.66
H -3.11 -1.92 1.51
H 0.45 -2.29 2.66
H 0.34 -1.05 3.91
H -0.51 -2.59 4.12
H -3.23 -0.17 3.30
H -1.81 0.16 4.31
H -2.68 -1.37 4.48
H -1.67 0.63 1.80
H -0.54 1.65 0.32
H 1.17 -1.06 -1.54
H 2.41 -0.58 -3.61
H 1.40 3.56 -3.29
H 0.15 3.09 -1.22

SMILES: CC(C)(C)NC(=O)Nc1ccc(C(F)(F)F)cc1